Computed conformers of COC/C=N/CC(C)C (isolated molecules, atoms numbered as in the SMILES, hydrogens last, ±0.004 eV):

| conformer | shape | ΔE (eV) |
| --- | --- | --- |
| 1 | C1-O2-C3-C4 -71°; O2-C3-C4-N5 127°; C4-N5-C6-C7 122°; N5-C6-C7-C8 60° | 0.000 |
| 2 | C1-O2-C3-C4 -72°; O2-C3-C4-N5 133°; C4-N5-C6-C7 -119°; N5-C6-C7-C8 175° | 0.004 |
| 3 | C1-O2-C3-C4 178°; O2-C3-C4-N5 142°; C4-N5-C6-C7 123°; N5-C6-C7-C8 -176° | 0.004 |
| 4 | C1-O2-C3-C4 -178°; O2-C3-C4-N5 -136°; C4-N5-C6-C7 -120°; N5-C6-C7-C8 175° | 0.006 |
| 5 | C1-O2-C3-C4 71°; O2-C3-C4-N5 -130°; C4-N5-C6-C7 122°; N5-C6-C7-C8 -61° | 0.010 |